Calculated electron affinities of radicals (isolated molecules, 298.15 K, ±0.5 kcal/mol)

radical,anion,electron affinity (kcal/mol)
O=C[C](C=Cc1ccncc1)C1CC1,O=C[C-](C=Cc1ccncc1)C1CC1,55.8
[CH2]S(=O)(=O)CNC(=O)OCCc1ccccc1,[CH2-]S(=O)(=O)CNC(=O)OCCc1ccccc1,59.5
CS(=O)(=O)[CH]NC(=O)OCCc1ccccc1,CS(=O)(=O)[CH-]NC(=O)OCCc1ccccc1,47.4
CS(=O)(=O)C[N]C(=O)OCCc1ccccc1,CS(=O)(=O)C[N-]C(=O)OCCc1ccccc1,81.9
C=CCOC=CC[O],C=CCOC=CC[O-],46.2
[C]#Cc1cncc(S)c1,[C-]#Cc1cncc(S)c1,81.8
C#Cc1cncc([S])c1,C#Cc1cncc([S-])c1,64.6
C=CC[CH]C(=O)C=CF,C=CC[CH-]C(=O)C=CF,50.6
CC(CC[O])c1c[nH]nn1,CC(CC[O-])c1c[nH]nn1,53.6
CC(CCO)C1=C[N]N=N1,CC(CCO)c1c[n-]nn1,85.1